## Bonds broken and formed, calculated (isolated molecules, 298.15 K, bond dissociation enthalpies in kJ/mol, from a machine-learned potential, ±2 kJ/mol)

CC(=O)CC(=O)N(C)C + BrBr → CC(=O)Br + CN(C)C(=O)CBr: ΔH -33.2 kJ/mol
  broken: C-C in CC(=O)CC(=O)N(C)C 338.4, Br-Br in BrBr 192.5
  formed: C-Br in CC(=O)Br 290.0, C-Br in CN(C)C(=O)CBr 274.1

CCC(=O)CC(N)=O + C → CN + CCC(=O)CC=O: ΔH 135.6 kJ/mol
  broken: N-C in CCC(=O)CC(N)=O 423.6, C-H in C 438.0
  formed: N-C in CN 352.4, C-H in CCC(=O)CC=O 373.6

CP(C)C(=O)CC(=O)O + ClCl → Cl + CP(CCl)C(=O)CC(=O)O: ΔH -106.5 kJ/mol
  broken: H-C in CP(C)C(=O)CC(=O)O 407.7, Cl-Cl in ClCl 242.0
  formed: H-Cl in Cl 431.1, C-Cl in CP(CCl)C(=O)CC(=O)O 325.1